**Bonds broken and formed (computed, gas phase, 298.15 K, bond dissociation enthalpies in kcal/mol, from a machine-learned potential, ±0.5 kcal/mol)**

O=Cc1ncncn1 + OO -> O + O=Cc1ncnc(O)n1
Broken: H-C in O=Cc1ncncn1 108.6, O-O in OO 50.1
Formed: H-O in O 118.6, C-O in O=Cc1ncnc(O)n1 120.2
ΔH = 158.7 - 238.8 = -80.1 kcal/mol

CC(=O)N1CCOC(Cl)C1 + ClCl -> Cl + CC(=O)N1CCOC(Cl)C1Cl
Broken: H-C in CC(=O)N1CCOC(Cl)C1 93.0, Cl-Cl in ClCl 57.8
Formed: H-Cl in Cl 103.0, C-Cl in CC(=O)N1CCOC(Cl)C1Cl 78.7
ΔH = 150.8 - 181.7 = -30.9 kcal/mol